Relaxed molecules: calculated positions (Å); atoms in no particular order

23
C7H11ClO4
C 3.389 0.115 0.417
C -3.368 2.163 -0.318
H -0.374 -1.571 1.002
H -3.893 2.652 -1.130
Cl -2.641 -2.189 -0.737
O -2.698 1.044 -0.912
O -1.898 0.533 1.125
O 4.462 -0.292 1.126
H 2.575 -1.811 0.166
C 2.241 -0.846 0.554
C -2.009 0.295 -0.049
C 0.992 -0.366 -0.163
H 0.682 0.589 0.262
H -1.210 -0.667 -1.788
C -0.135 -1.384 -0.045
H 2.055 -0.997 1.618
O 3.388 1.125 -0.236
C -1.389 -0.905 -0.743
H 1.226 -0.181 -1.212
H 5.149 0.369 0.978
H 0.164 -2.332 -0.494
H -2.645 2.835 0.137
H -4.065 1.820 0.442

Bonds of each atom but hydrogen, with their lengths:
C1: O8 1.349, C10 1.503, O17 1.203
C2: H4 1.084, O6 1.433, H22 1.087, H23 1.087
Cl5: C18 1.793
O6: C2 1.433, C11 1.334
O7: C11 1.203
O8: C1 1.349, H20 0.965
C10: C1 1.503, H9 1.092, C12 1.518, H16 1.091
C11: O6 1.334, O7 1.203, C18 1.519
C12: C10 1.518, H13 1.090, C15 1.523, H19 1.091
C15: H3 1.090, C12 1.523, C18 1.513, H21 1.091
O17: C1 1.203
C18: Cl5 1.793, C11 1.519, H14 1.087, C15 1.513

Double bonds: C1=O17, O7=C11

SMILES: COC(=O)[C@H](Cl)CCCC(=O)O

Atoms in the order of the SMILES: C2, O6, C11, O7, C18, Cl5, C15, C12, C10, C1, O17, O8

---

14
C5H6BrNO
H -1.647 0.762 1.817
H -0.589 2.728 -0.341
C 0.315 -0.250 -0.354
H -1.766 2.600 1.895
N -0.530 0.660 -0.646
C -1.273 1.725 1.493
H -0.243 -1.529 -2.027
O 0.159 1.817 1.417
C 1.303 -2.398 -0.875
H 0.975 -0.159 0.510
H 1.975 -2.339 -0.032
Br 1.495 -3.963 -1.885
C 0.418 -1.446 -1.175
C -0.592 1.794 0.205

Bonds of each atom but hydrogen, with their lengths:
C3: N5 1.276, H10 1.091, C13 1.454
N5: C3 1.276, C14 1.419
C6: H1 1.083, H4 1.082, O8 1.437, C14 1.459
O8: C6 1.437, C14 1.426
C9: H11 1.080, Br12 1.872, C13 1.334
Br12: C9 1.872
C13: C3 1.454, H7 1.082, C9 1.334
C14: H2 1.082, N5 1.419, C6 1.459, O8 1.426

Double bonds: C3=N5, C9=C13

SMILES: Br/C=C/C=N/[C@H]1CO1

Atoms in the order of the SMILES: Br12, C9, C13, C3, N5, C14, C6, O8

---

16
C5H5F3O3
F -0.067 3.789 -0.500
H -0.898 -3.999 1.268
H 0.739 -0.056 1.951
O 0.248 1.618 -0.872
C -0.269 -1.015 0.258
H -0.434 -3.543 -0.396
C 0.627 1.303 0.404
C 0.534 2.880 -1.266
O -0.721 -1.008 -0.858
F 1.842 3.132 -1.219
H 1.127 2.088 0.952
F 0.117 3.020 -2.503
C 0.402 0.106 0.941
H -1.985 -3.001 0.261
C -0.951 -3.230 0.506
O -0.311 -2.084 1.075

Bonds of each atom but hydrogen, with their lengths:
F1: C8 1.332
O4: C7 1.368, C8 1.353
C5: O9 1.204, C13 1.474, O16 1.346
C7: O4 1.368, H11 1.080, C13 1.331
C8: F1 1.332, O4 1.353, F10 1.333, F12 1.313
O9: C5 1.204
F10: C8 1.333
F12: C8 1.313
C13: H3 1.077, C5 1.474, C7 1.331
C15: H2 1.084, H6 1.086, H14 1.087, O16 1.431
O16: C5 1.346, C15 1.431

Double bonds: C5=O9, C7=C13

SMILES: COC(=O)/C=C\OC(F)(F)F

Atoms in the order of the SMILES: C15, O16, C5, O9, C13, C7, O4, C8, F12, F1, F10

---

29
C8H18O2Si
H 0.004 2.048 0.958
H 0.373 0.497 -3.089
H 1.675 2.573 1.140
C 0.716 3.250 -0.652
H -0.395 0.093 2.232
H -0.142 2.974 -1.271
C -0.334 -0.668 -1.090
H 1.437 -2.221 1.248
C 0.522 -2.755 0.994
C 0.615 0.272 -1.205
H 2.466 0.971 -0.484
C -2.349 -2.587 -0.012
H -2.696 -3.182 0.834
H 1.897 2.738 -2.079
H 0.763 -3.469 0.205
H -1.671 -1.026 2.694
H -3.169 -1.937 -0.321
H -0.849 -0.942 -2.012
Si -0.836 -1.592 0.445
H -2.137 -3.271 -0.835
O 1.858 3.471 -1.459
H 0.210 -3.320 1.875
C 0.945 2.196 0.422
H 1.498 0.138 0.718
H 0.486 4.202 -0.176
C -1.265 -0.449 1.862
C 1.450 0.848 -0.106
H -2.017 0.285 1.566
O 0.940 0.862 -2.404

Bonds of each atom but hydrogen, with their lengths:
C4: H6 1.093, O21 1.416, C23 1.522, H25 1.089
C7: C10 1.341, H18 1.091, Si19 1.861
C9: H8 1.089, H15 1.091, Si19 1.870, H22 1.092
C10: C7 1.341, C27 1.496, O29 1.375
C12: H13 1.091, H17 1.091, Si19 1.868, H20 1.091
Si19: C7 1.861, C9 1.870, C12 1.868, C26 1.870
O21: C4 1.416, H14 0.961
C23: H1 1.093, H3 1.091, C4 1.522, C27 1.533
C26: H5 1.090, H16 1.091, Si19 1.870, H28 1.092
C27: C10 1.496, H11 1.091, C23 1.533, H24 1.089
O29: H2 0.961, C10 1.375

Double bond: C7=C10

SMILES: C[Si](C)(C)/C=C(/O)CCCO

Atoms in the order of the SMILES: C9, Si19, C26, C12, C7, C10, O29, C27, C23, C4, O21